## Isomers, calculated (isolated molecules, 298.15 K, ±1.1 kJ/mol)

### C9H12O2

{"isomer": "C=C(CO)CO/C=C/C#CC", "enthalpy_above_the_lowest_of_these_kj_per_mol": 2}
{"isomer": "C=C(CO)CO/C=C\\C#CC", "enthalpy_above_the_lowest_of_these_kj_per_mol": 0}

### C16H23N5O

{"isomer": "Cc1c[nH]nc1C[C@@H]1CCc2ncccc2C[C@@H]1NCNO", "enthalpy_above_the_lowest_of_these_kj_per_mol": 9}
{"isomer": "Cc1c[nH]nc1C[C@@H]1CCc2ncccc2C[C@H]1NCNO", "enthalpy_above_the_lowest_of_these_kj_per_mol": 0}